Enthalpies of homolysis, calculated (gas phase, 298.15 K, ±3 kJ/mol)

**CP(CF)c1nc(CCCc2cccc(Br)c2)ccc1S**

bond: radicals formed, enthalpy of homolysis (kJ/mol)
C-H: CP(CF)c1nc(CCCc2cc[c]c(Br)c2)ccc1S + hydrogen atom ([H]), 479.0
C-H: CP(CF)c1nc(CCCc2[c]c(Br)ccc2)ccc1S + hydrogen atom ([H]), 476.4
C-H: CP(CF)c1nc(CCCc2[c]ccc(Br)c2)ccc1S + hydrogen atom ([H]), 472.0
C-H: CP(CF)c1nc(CCCc2c[c]cc(Br)c2)ccc1S + hydrogen atom ([H]), 470.7
C-H: CP(CF)c1nc(CCCc2cccc(Br)c2)c[c]c1S + hydrogen atom ([H]), 469.1
C-H: CP(CF)c1nc(CCCc2cccc(Br)c2)[c]cc1S + hydrogen atom ([H]), 469.0
C-F: [CH2]P(C)c1nc(CCCc2cccc(Br)c2)ccc1S + fluorine atom ([F]), 445.3
C-C: [CH2]CCc1ccc(S)c(P(C)CF)n1 + Brc1c[c]ccc1, 442.4
C-C: CP(CF)c1n[c]ccc1S + [CH2]CCc1cccc(Br)c1, 429.8
C-H: [CH2]P(CF)c1nc(CCCc2cccc(Br)c2)ccc1S + hydrogen atom ([H]), 419.0
C-H: CP(CF)c1nc(C[CH]Cc2cccc(Br)c2)ccc1S + hydrogen atom ([H]), 412.9
C-H: CP([CH]F)c1nc(CCCc2cccc(Br)c2)ccc1S + hydrogen atom ([H]), 403.5
C-H: CP(CF)c1nc([CH]CCc2cccc(Br)c2)ccc1S + hydrogen atom ([H]), 371.8
C-S: CP(CF)c1[c]ccc(CCCc2cccc(Br)c2)n1 + sulfanyl radical ([SH]), 368.2
C-H: CP(CF)c1nc(CC[CH]c2cccc(Br)c2)ccc1S + hydrogen atom ([H]), 367.0
C-Br: CP(CF)c1nc(CCCc2c[c]ccc2)ccc1S + bromine atom ([Br]), 348.5
C-P: C[P]CF + Sc1[c]nc(CCCc2cccc(Br)c2)cc1, 345.3
C-C: [CH2]c1ccc(S)c(P(C)CF)n1 + [CH2]Cc1cccc(Br)c1, 339.3
C-C: [CH2]Cc1ccc(S)c(P(C)CF)n1 + [CH2]c1cccc(Br)c1, 337.1
S-H: CP(CF)c1nc(CCCc2cccc(Br)c2)ccc1[S] + hydrogen atom ([H]), 334.5
C-P: methyl radical ([CH3]) + FC[P]c1nc(CCCc2cccc(Br)c2)ccc1S, 299.6
C-P: C[P]c1nc(CCCc2cccc(Br)c2)ccc1S + [CH2]F, 285.9

**CC(=O)c1ccc(-c2ccccc2)cn1**

C-C: CC(=O)c1cc[c]cn1 + phenyl radical ([c]1ccccc1), 497.9
C-H: CC(=O)c1[c]cc(-c2ccccc2)cn1 + hydrogen atom ([H]), 480.5
C-H: CC(=O)c1ccc(-c2cc[c]cc2)cn1 + hydrogen atom ([H]), 473.2
C-H: CC(=O)c1ccc(-c2c[c]ccc2)cn1 + hydrogen atom ([H]), 472.1
C-H: CC(=O)c1ccc(-c2[c]cccc2)cn1 + hydrogen atom ([H]), 471.5
C-H: CC(=O)c1c[c]c(-c2ccccc2)cn1 + hydrogen atom ([H]), 468.7
C-H: CC(=O)c1ccc(-c2ccccc2)[c]n1 + hydrogen atom ([H]), 447.7
C-H: [CH2]C(=O)c1ccc(-c2ccccc2)cn1 + hydrogen atom ([H]), 399.9
C-C: acetyl radical (C[C]=O) + [c]1ccc(-c2ccccc2)cn1, 396.0
C-C: methyl radical ([CH3]) + O=[C]c1ccc(-c2ccccc2)cn1, 370.5